**Reaction thermochemistry (computed, gas phase, 298.15 K, ±0.6 kcal/mol)**

{"reaction": "c1noc2c1CCCN2 + O[N+](=O)[O-] -> O=[N+]([O-])c1noc2c1CCCN2 + O", "heat_of_reaction_kcal_per_mol": -24.1, "delta_g_kcal_per_mol": -22.9, "log10_k": 16.8}
{"reaction": "c1noc2c1CCCN2 + ClCl -> Clc1noc2c1CCCN2 + Cl", "heat_of_reaction_kcal_per_mol": -28.0, "delta_g_kcal_per_mol": -27.6, "log10_k": 20.2}
{"reaction": "O=C(CBr)OCCO + ClCl -> O=C(CBr)OC(Cl)CO + Cl", "heat_of_reaction_kcal_per_mol": -29.3, "delta_g_kcal_per_mol": -28.7, "log10_k": 21.0}
{"reaction": "O=C(CBr)OCCO + N -> NCC(=O)OCCO + Br", "heat_of_reaction_kcal_per_mol": 0.9, "delta_g_kcal_per_mol": 1.2, "log10_k": -0.9}
{"reaction": "CC(=O)NN1C=CCC1 + O -> CC(=O)NN1CCC(O)C1", "heat_of_reaction_kcal_per_mol": -10.7, "delta_g_kcal_per_mol": 1.8, "log10_k": -1.3}
{"reaction": "CC(=O)NN1C=CCC1 + O -> CC(=O)NN1CCCC1O", "heat_of_reaction_kcal_per_mol": -13.0, "delta_g_kcal_per_mol": -1.9, "log10_k": 1.4}